Geometry and vibrations, calculated (isolated molecules, Å, at the energy minimum)

CN(CC(N)=O)CC(=O)N[C@@H]1C[C@H](C[C@]2(CO)CCCN2)CN1, C15H29N5O3:

52
C15H29N5O3
C -1.23 1.47 -1.58
H 0.49 -1.50 4.37
N 0.69 0.81 3.28
C 0.94 1.33 -3.64
C -2.46 1.13 -0.72
H 1.21 -2.36 2.99
C 3.04 -0.81 -2.98
H -2.83 0.11 -0.89
C 0.84 -0.33 2.58
C -0.54 2.50 -0.68
C 0.47 -1.62 3.28
H -0.92 -3.73 4.21
N 1.98 0.84 -1.52
O 1.25 -0.35 1.42
H -1.48 -0.72 1.09
N -0.84 -2.10 2.83
C 1.52 -1.01 -2.94
H 0.67 1.67 2.76
H 0.16 0.79 4.14
C -1.98 1.32 0.74
H 0.04 1.19 0.74
H -0.19 -4.07 2.63
N -1.94 0.08 1.49
H 1.79 0.42 -0.62
H 1.10 -1.33 -3.89
H -0.25 -0.35 -0.90
C -1.93 -1.34 3.44
H -2.85 -1.91 3.33
H -1.08 3.44 -0.72
C 0.97 0.35 -2.48
H -1.78 -1.18 4.52
O -0.00 0.86 -4.60
H -2.65 1.97 1.29
H -1.52 1.90 -2.54
H 1.94 1.41 -4.09
H -3.27 1.82 -0.93
C 3.29 0.36 -1.99
H 3.83 1.17 -2.48
C -0.98 -3.52 3.13
H 0.66 2.32 -3.27
H 3.58 -1.71 -2.70
H 3.36 -0.53 -3.98
N -0.64 1.94 0.68
H 0.51 2.67 -0.93
O -2.60 0.95 3.49
C -0.40 0.20 -1.83
H -1.00 -0.45 -2.47
H 3.88 0.05 -1.13
H -0.01 1.47 -5.34
H 1.26 -1.75 -2.18
H -1.94 -3.88 2.76
C -2.18 0.02 2.82

Harmonic vibrations (cm^-1): 22, 35, 49, 69, 86, 89, 92, 96, 105, 116, 130, 136, 156, 167, 200, 209, 235, 244, 247, 249, 297, 319, 335, 349, 359, 384, 400, 423, 434, 441, 456, 499, 510, 526, 570, 591, 611, 641, 660, 672, 698, 718, 739, 757, 774, 819, 830, 850, 866, 887, 905, 916, 921, 921, 930, 948, 954, 983, 999, 1010, 1014, 1023, 1035, 1052, 1068, 1071, 1075, 1083, 1100, 1122, 1132, 1138, 1147, 1158, 1160, 1171, 1174, 1199, 1217, 1226, 1235, 1246, 1263, 1267, 1271, 1282, 1290, 1299, 1309, 1313, 1322, 1332, 1338, 1343, 1355, 1362, 1374, 1382, 1387, 1402, 1405, 1442, 1448, 1460, 1472, 1479, 1489, 1493, 1496, 1499, 1502, 1506, 1510, 1515, 1521, 1528, 1531, 1560, 1654, 1735, 1755, 2954, 2965, 2983, 3007, 3018, 3030, 3040, 3046, 3055, 3062, 3064, 3066, 3079, 3082, 3089, 3091, 3099, 3108, 3113, 3117, 3118, 3136, 3136, 3468, 3505, 3535, 3566, 3678, 3864
Zero-point energy: 289.4 kcal/mol
Entropy at 298.15 K (vibrations below 60 cm^-1 counted as 60): 669.7 J/(mol K)
Rotational constants (GHz): 0.415, 0.167, 0.145

CN(CC(N)=O)Cc1cc(Oc2ccc3ncsc3c2)ncc1F, C16H15FN4O2S:

39
C16H15FN4O2S
H -4.03 -0.03 0.82
H -3.09 -0.94 2.01
H -3.58 0.73 2.36
C -1.12 2.20 -0.62
O 0.41 -1.11 3.09
H -0.14 -2.71 1.21
C 1.46 -2.66 -1.77
C -0.18 1.30 -1.09
S 3.44 -1.93 1.52
C 1.91 -0.29 -1.83
H 3.12 -4.30 2.09
H -0.02 4.86 -2.40
H -2.27 2.60 1.13
C -2.20 1.82 0.36
H -0.20 0.27 -0.76
C 2.90 -3.57 1.33
C -0.92 0.48 1.91
N -2.01 0.50 0.94
C -3.25 0.05 1.57
H -1.16 -1.54 0.40
H 0.84 -1.35 -3.35
H -3.15 1.83 -0.17
C -1.03 3.49 -1.11
N 0.85 2.98 -2.46
N 2.25 -3.86 0.25
C 2.60 -0.32 -0.64
C 2.13 -2.72 -0.53
H -0.11 1.11 1.55
C 2.70 -1.56 0.01
N -0.60 -1.81 1.18
F -1.92 4.42 -0.69
C -0.06 3.85 -2.02
C 1.36 -1.44 -2.41
H 3.02 0.58 -0.23
H -1.23 0.87 2.89
C 0.79 1.75 -1.99
H 1.04 -3.56 -2.19
C -0.31 -0.89 2.13
O 1.76 0.92 -2.49

Harmonic vibrations (cm^-1): 16, 25, 37, 42, 54, 85, 98, 106, 128, 173, 196, 204, 216, 230, 250, 286, 294, 328, 339, 363, 381, 387, 410, 426, 436, 461, 472, 499, 513, 536, 548, 552, 572, 592, 607, 614, 647, 681, 703, 709, 752, 756, 764, 813, 826, 836, 857, 872, 879, 886, 890, 919, 936, 943, 972, 987, 1001, 1008, 1070, 1071, 1098, 1130, 1146, 1158, 1170, 1204, 1225, 1243, 1255, 1270, 1285, 1289, 1303, 1321, 1323, 1328, 1340, 1365, 1397, 1405, 1412, 1437, 1459, 1480, 1482, 1489, 1506, 1506, 1516, 1523, 1595, 1602, 1629, 1648, 1658, 1763, 2964, 2973, 3003, 3063, 3087, 3089, 3133, 3194, 3201, 3205, 3215, 3223, 3236, 3575, 3717
Zero-point energy: 186.0 kcal/mol
Entropy at 298.15 K (vibrations below 60 cm^-1 counted as 60): 624.1 J/(mol K)
Rotational constants (GHz): 0.347, 0.173, 0.134

CN(CC(N)=O)c1cccnc1, C8H11N3O:

23
C8H11N3O
C 1.90 0.88 0.07
H -1.71 0.20 1.27
N -1.78 -1.34 -1.58
H -2.52 1.08 -0.02
O -3.16 -1.61 0.20
C -0.45 2.15 -0.83
H 0.30 2.27 -1.61
H -2.06 -2.21 -1.98
H -0.99 -0.84 -1.94
N 3.04 0.39 0.56
C -2.30 -0.98 -0.39
C 3.01 -0.78 1.20
H 1.84 -2.43 1.91
H -0.23 2.85 -0.02
H 3.95 -1.15 1.58
C -1.76 0.32 0.19
H -0.27 -1.55 1.01
C 0.64 -0.99 0.87
H -1.42 2.40 -1.27
N -0.50 0.77 -0.38
H 1.98 1.83 -0.43
C 1.83 -1.49 1.38
C 0.66 0.23 0.19

Harmonic vibrations (cm^-1): 38, 59, 79, 116, 187, 214, 281, 317, 350, 372, 393, 420, 494, 526, 537, 553, 600, 634, 682, 722, 790, 812, 877, 908, 938, 974, 992, 1019, 1027, 1072, 1096, 1150, 1153, 1156, 1211, 1253, 1262, 1300, 1346, 1377, 1384, 1400, 1460, 1469, 1486, 1504, 1528, 1530, 1597, 1614, 1640, 1773, 3000, 3042, 3097, 3110, 3141, 3182, 3196, 3198, 3212, 3594, 3736
Zero-point energy: 118.9 kcal/mol
Entropy at 298.15 K (vibrations below 60 cm^-1 counted as 60): 438.6 J/(mol K)
Rotational constants (GHz): 1.678, 0.640, 0.514

CN(C[C@@H](N)[C@@]1(O)CCC[C@H](O)S1)[C@H]1CCCCC[C@H](P(C)C)C1, C18H37N2O2PS:

61
C18H37N2O2PS
C -2.75 1.51 0.57
C 2.37 1.21 -2.91
H 1.12 0.71 0.05
H -1.53 0.06 2.38
H -5.11 3.59 -1.41
H -1.70 -1.53 -0.11
H 4.18 -4.05 0.65
C 2.11 -2.23 1.59
H 2.05 1.88 -3.71
C -2.23 2.75 1.28
H 4.14 -2.36 2.33
H -1.02 0.83 -0.52
C 1.74 -0.97 -1.17
N -0.10 -1.13 1.40
O -5.74 2.58 0.21
H -0.17 0.96 1.73
H 3.90 -0.87 -1.32
H 1.91 -1.33 -4.25
H 4.03 -3.50 -1.77
C -1.68 0.45 0.27
C 1.77 -0.16 0.14
C -0.57 -2.08 2.40
P 0.96 0.12 -2.46
H -1.44 3.19 0.66
S -3.44 1.97 -1.08
H -4.06 3.35 2.23
O -3.75 0.93 1.38
H 2.64 1.83 -2.06
H 3.25 0.66 -3.25
H -2.88 4.63 2.09
H -5.35 1.94 0.82
H 1.70 -2.95 0.88
H -0.18 -3.07 2.21
H -3.30 4.80 -0.35
C 1.36 -0.91 1.41
C -4.69 3.18 -0.50
C -4.02 4.29 0.30
C 4.18 -3.02 0.30
H -3.80 0.01 1.07
H 5.22 -2.75 0.12
H -0.30 -1.79 3.43
C 3.63 -2.11 1.40
H 2.77 0.26 0.28
C 3.42 -2.97 -1.03
C 3.10 -1.57 -1.58
H 1.62 -0.26 2.27
C 0.93 -0.97 -3.94
H 3.13 -1.65 -2.67
H 1.90 -2.63 2.58
H 2.49 -3.54 -0.96
C -3.32 3.78 1.56
H 0.49 -0.41 -4.77
N -2.38 -0.77 -0.12
H -1.79 2.44 2.23
H -4.79 5.01 0.58
H 3.90 -1.08 1.18
H -2.73 -0.68 -1.07
H -1.65 -2.13 2.34
C -0.85 0.13 1.52
H 1.02 -1.78 -1.05
H 0.27 -1.82 -3.75

Harmonic vibrations (cm^-1): 16, 24, 27, 48, 65, 78, 96, 100, 112, 118, 145, 158, 166, 182, 201, 208, 220, 236, 241, 253, 256, 275, 294, 301, 311, 331, 336, 348, 358, 371, 376, 384, 401, 416, 420, 444, 460, 462, 476, 502, 521, 538, 554, 579, 589, 625, 681, 686, 706, 723, 727, 738, 760, 775, 814, 825, 831, 849, 856, 876, 882, 888, 901, 907, 924, 948, 954, 960, 961, 961, 972, 1012, 1028, 1034, 1040, 1048, 1073, 1076, 1096, 1096, 1117, 1122, 1127, 1139, 1143, 1147, 1159, 1172, 1189, 1199, 1208, 1213, 1222, 1246, 1249, 1269, 1276, 1282, 1298, 1310, 1312, 1316, 1322, 1326, 1326, 1333, 1343, 1354, 1366, 1370, 1372, 1373, 1381, 1386, 1392, 1396, 1402, 1404, 1414, 1427, 1445, 1457, 1460, 1463, 1467, 1475, 1477, 1481, 1483, 1488, 1491, 1495, 1499, 1504, 1508, 1512, 1516, 1526, 1532, 1632, 2897, 2950, 3006, 3020, 3023, 3026, 3027, 3028, 3030, 3032, 3035, 3037, 3039, 3050, 3051, 3053, 3058, 3070, 3074, 3079, 3080, 3081, 3083, 3088, 3094, 3095, 3098, 3104, 3113, 3114, 3119, 3121, 3141, 3482, 3570, 3592, 3713
Zero-point energy: 344.3 kcal/mol
Entropy at 298.15 K (vibrations below 60 cm^-1 counted as 60): 720.7 J/(mol K)
Rotational constants (GHz): 0.358, 0.109, 0.095

CN(C[C@@H](N)[C@]1(O)CCC[C@@H](O)S1)[C@@H]1CCCCC[C@H](P(C)C)C1, C18H37N2O2PS:

61
C18H37N2O2PS
H 0.16 -1.17 -2.68
H -2.14 3.34 -2.37
H -0.54 2.03 2.01
C 3.18 -4.13 -1.39
H -3.31 1.21 2.02
H -2.00 0.89 -1.27
H -0.05 0.39 0.57
H -0.92 -1.92 1.48
C -2.52 5.03 -0.01
H -2.77 0.03 4.01
P -3.26 3.35 -0.17
H 3.24 -4.93 -2.13
O 2.48 -4.63 -0.29
C -0.97 -0.14 0.32
C -2.01 0.87 -0.18
H -0.78 -1.16 3.61
H -2.23 -2.32 -0.46
H -1.49 3.47 2.09
C -0.96 -0.34 2.91
O 1.77 -1.96 0.24
H 2.85 1.15 -0.56
H -3.79 4.00 -2.45
C 4.58 -2.49 -0.06
H -0.93 2.72 -0.23
H -3.19 5.76 -0.45
H 1.38 1.67 -1.00
C 3.86 -1.26 -0.61
C -1.96 0.61 3.58
H -2.39 5.29 1.04
H -2.47 -1.12 1.56
H 4.36 -0.89 -1.51
H -2.35 -1.26 -1.88
H -1.55 5.09 -0.51
H 0.80 -1.87 0.05
H 2.15 -3.86 0.21
C 4.58 -3.67 -1.02
H 5.10 -4.51 -0.56
N 1.88 0.88 -0.62
H -3.13 2.38 3.28
H 4.12 -2.78 0.88
H 5.61 -2.21 0.17
H -1.27 -2.67 -1.90
H -3.02 0.53 0.09
H 2.19 -0.09 -2.50
C -3.17 3.22 -2.01
N -0.55 -1.10 -0.74
C -1.39 -0.94 1.57
C -2.57 1.68 2.67
H 3.89 -0.48 0.15
C -1.54 2.42 1.81
H -3.55 2.26 -2.34
H -0.21 0.47 -2.16
C -1.80 2.31 0.30
C 2.40 -1.52 -0.94
H 0.00 0.15 2.78
C 0.22 -0.49 -1.82
C 1.71 -0.26 -1.52
S 2.27 -2.81 -2.26
C -1.67 -1.87 -1.28
H -1.45 1.10 4.42
H 5.12 -3.41 -1.94

Harmonic vibrations (cm^-1): 14, 27, 36, 45, 65, 67, 94, 106, 139, 148, 160, 172, 178, 194, 200, 205, 224, 241, 244, 249, 257, 268, 271, 276, 291, 295, 320, 326, 336, 352, 364, 380, 396, 404, 417, 428, 448, 457, 475, 505, 529, 549, 580, 592, 613, 636, 673, 691, 706, 725, 739, 749, 783, 814, 826, 833, 860, 861, 873, 878, 885, 891, 910, 919, 932, 932, 945, 960, 963, 967, 977, 986, 1005, 1034, 1044, 1047, 1061, 1079, 1099, 1100, 1108, 1120, 1124, 1132, 1144, 1148, 1162, 1170, 1186, 1190, 1202, 1217, 1220, 1233, 1260, 1268, 1275, 1281, 1282, 1312, 1314, 1318, 1324, 1326, 1328, 1339, 1346, 1357, 1368, 1380, 1381, 1387, 1392, 1394, 1399, 1404, 1407, 1409, 1414, 1438, 1457, 1463, 1465, 1470, 1474, 1475, 1479, 1484, 1484, 1490, 1493, 1496, 1502, 1503, 1508, 1517, 1521, 1524, 1540, 1658, 2952, 2972, 2974, 2984, 3015, 3018, 3020, 3020, 3029, 3029, 3035, 3035, 3047, 3051, 3052, 3059, 3068, 3072, 3075, 3080, 3080, 3081, 3084, 3089, 3092, 3094, 3096, 3099, 3104, 3108, 3128, 3128, 3135, 3218, 3493, 3580, 3680
Zero-point energy: 344.0 kcal/mol
Entropy at 298.15 K (vibrations below 60 cm^-1 counted as 60): 718.9 J/(mol K)
Rotational constants (GHz): 0.394, 0.102, 0.096

CN(C[C@@H](O)c1cncn1COC1CCCCC1)C1CCCC1, C18H31N3O2:

54
C18H31N3O2
O -2.72 2.10 0.98
H -2.12 1.90 3.84
H -0.77 2.53 0.41
H 3.91 -3.86 -2.28
C 1.48 -3.42 -0.23
C -0.85 -3.27 -0.82
N 0.32 -2.53 -0.34
H -1.29 6.15 -0.45
H -0.06 4.91 -0.30
C -2.02 4.28 0.32
C -1.10 5.09 -0.59
H 2.92 -1.84 -0.40
C 0.77 0.75 3.21
H -1.85 1.33 -1.47
H 1.68 -0.48 1.04
C 0.01 -1.85 0.92
H 1.29 -4.96 -1.77
C -2.31 0.81 1.32
H 0.38 -2.40 1.79
H 2.77 -2.43 1.26
H -1.12 -4.09 -0.14
H -3.17 0.35 1.80
H -0.60 5.26 -2.69
H -0.05 2.93 -2.01
C 2.77 -2.73 0.21
C 3.83 -3.78 -0.11
C 0.60 -0.43 0.92
O 0.28 0.19 -0.32
H 0.38 -0.53 -0.96
H -0.64 -3.69 -1.80
H 3.80 -4.56 0.66
C 3.38 -4.36 -1.47
H -1.07 -1.77 1.02
H -2.31 4.96 -2.37
C 0.10 0.38 2.07
C -1.09 3.20 -2.25
H -1.85 4.52 1.37
H -2.00 0.24 0.45
C -1.23 1.43 3.47
C -1.29 4.70 -2.05
N -1.20 0.82 2.25
H -1.26 2.92 -3.29
H -3.07 4.50 0.10
H 1.80 0.57 3.44
H 3.60 -5.42 -1.54
H 1.66 -3.35 -2.36
H 1.25 -4.22 0.50
N -0.07 1.40 4.08
H -1.69 -2.60 -0.91
C -1.80 2.79 0.12
H 4.83 -3.37 -0.13
H -3.06 2.61 -1.59
C -2.02 2.40 -1.34
C 1.87 -4.06 -1.56

Harmonic vibrations (cm^-1): 15, 23, 29, 42, 47, 55, 76, 91, 99, 117, 134, 160, 200, 203, 212, 226, 234, 266, 298, 320, 344, 347, 361, 383, 394, 430, 450, 459, 470, 502, 521, 544, 552, 583, 614, 633, 669, 689, 742, 782, 787, 801, 811, 835, 841, 851, 860, 890, 905, 907, 911, 918, 933, 943, 954, 960, 962, 988, 1006, 1042, 1045, 1054, 1059, 1070, 1083, 1090, 1095, 1103, 1117, 1128, 1135, 1142, 1153, 1185, 1189, 1203, 1211, 1218, 1223, 1236, 1242, 1255, 1277, 1280, 1290, 1291, 1295, 1296, 1303, 1311, 1325, 1328, 1337, 1341, 1346, 1354, 1362, 1367, 1371, 1382, 1386, 1386, 1388, 1399, 1404, 1424, 1425, 1451, 1452, 1460, 1483, 1491, 1492, 1494, 1495, 1499, 1500, 1502, 1503, 1508, 1512, 1516, 1526, 1536, 1608, 2910, 2961, 3006, 3017, 3019, 3023, 3026, 3028, 3030, 3035, 3044, 3047, 3049, 3067, 3075, 3076, 3078, 3082, 3084, 3089, 3092, 3092, 3096, 3104, 3109, 3122, 3135, 3139, 3245, 3254, 3657
Zero-point energy: 304.7 kcal/mol
Entropy at 298.15 K (vibrations below 60 cm^-1 counted as 60): 658.9 J/(mol K)
Rotational constants (GHz): 0.392, 0.135, 0.117